A distorted molecule, calculated positions (Å) and forces (kJ/mol/Å, ±0.9). Atoms in the order of the SMILES, hydrogens last

# CS[C@H](C=O)/C=C\NC(C)=O

Energy above the relaxed shape: 26.1 kJ/mol

Positions:
C1 -0.539 1.869 1.557
S2 0.369 1.077 2.886
C3 0.988 -0.413 1.994
C4 2.092 0.211 1.136
O5 2.005 0.484 -0.013
C6 -0.101 -1.260 1.437
C7 -0.662 -1.364 0.249
N8 -0.333 -0.657 -0.908
C9 -1.026 -0.834 -2.076
C10 -0.483 0.011 -3.238
O11 -1.994 -1.526 -2.192
H12 -1.293 1.210 1.145
H13 0.112 2.146 0.771
H14 -0.968 2.773 1.989
H15 1.512 -0.980 2.779
H16 3.007 0.456 1.724
H17 -0.560 -1.858 2.179
H18 -1.515 -2.024 0.057
H19 0.463 -0.092 -0.875
H20 -1.100 -0.203 -4.172
H21 0.513 -0.282 -3.424
H22 -0.449 1.052 -2.996

Forces:
C1 -35.6 -5.5 55.4
S2 2.2 -22.9 12.0
C3 77.2 26.7 -1.2
C4 -9.4 -77.7 226.9
O5 0.1 60.0 -198.0
C6 47.0 22.0 62.5
C7 -79.3 15.5 -175.8
N8 -120.1 -122.6 42.3
C9 86.7 159.9 -76.1
C10 -161.0 -113.3 -68.3
O11 -98.2 -100.0 11.8
H12 -27.8 -5.2 17.6
H13 75.4 35.7 -77.1
H14 -11.7 -17.8 -6.8
H15 -21.4 23.7 -13.2
H16 -30.9 -4.6 -16.6
H17 -29.7 -52.5 65.5
H18 39.8 17.8 32.5
H19 127.5 91.5 -10.8
H20 73.2 43.8 135.7
H21 121.8 -38.6 -30.8
H22 -25.7 64.7 12.1